# Acidities, calculated (gas phase, 298.15 K, machine-learned potential, ±1.9 kJ/mol)

## OCC1CNCCO1

{"ion_formed": "[O-]CC1CNCCO1", "atom": "O", "deprotonation_enthalpy_kj_per_mol": 1565.0}
{"ion_formed": "OCC1C[N-]CCO1", "atom": "N", "deprotonation_enthalpy_kj_per_mol": 1570.1}

## OCN1CCOC(O)C1

{"ion_formed": "[O-]C1CN(CO)CCO1", "atom": "O", "deprotonation_enthalpy_kj_per_mol": 1456.5}
{"ion_formed": "[O-]CN1CCOC(O)C1", "atom": "O", "deprotonation_enthalpy_kj_per_mol": 1512.3}

## OCN1CCOCC1

{"ion_formed": "[O-]CN1CCOCC1", "atom": "O", "deprotonation_enthalpy_kj_per_mol": 1538.8}

## ON1CCOC(Br)C1

{"ion_formed": "[O-]N1CCOC(Br)C1", "atom": "O", "deprotonation_enthalpy_kj_per_mol": 1518.1}

## ON1CCOC(F)C1

{"ion_formed": "[O-]N1CCOC(F)C1", "atom": "O", "deprotonation_enthalpy_kj_per_mol": 1529.2}

## ON1CCOC(S)C1

{"ion_formed": "ON1CCOC([S-])C1", "atom": "S", "deprotonation_enthalpy_kj_per_mol": 1423.3}
{"ion_formed": "[O-]N1CCOC(S)C1", "atom": "O", "deprotonation_enthalpy_kj_per_mol": 1527.0}